Calculated bond strengths (isolated molecules, 298.15 K, from a machine-learned potential, ±0.02 eV)

**CS(=O)C1CCC1c1ccncc1**

bond: radicals formed; bond dissociation enthalpy (eV)
C-S: [CH3] + O=[S]C1CCC1c1ccncc1; 2.394
C-S: C[S]=O + [CH]1CCC1c1ccncc1; 2.510
C-H: CS(=O)C1CC[C]1c1ccncc1 + [H]; 3.793
C-H: CS(=O)[C]1CCC1c1ccncc1 + [H]; 4.368
C-H: CS(=O)C1[CH]CC1c1ccncc1 + [H]; 4.375
C-H: CS(=O)C1C[CH]C1c1ccncc1 + [H]; 4.397
C-H: [CH2]S(=O)C1CCC1c1ccncc1 + [H]; 4.413
C-C: CS(=O)C1[CH]CC1 + [c]1ccncc1; 4.531
C-H: CS(=O)C1CCC1c1c[c]ncc1 + [H]; 4.680
C-H: CS(=O)C1CCC1c1[c]cncc1 + [H]; 4.902

**CSC1CCC1C1CC1**

C-S: [CH3] + [S]C1CCC1C1CC1; 3.171
C-S: C[S] + [CH]1CCC1C1CC1; 3.279
C-H: [CH2]SC1CCC1C1CC1 + [H]; 4.048
C-H: CS[C]1CCC1C1CC1 + [H]; 4.059
C-H: CSC1CC[C]1C1CC1 + [H]; 4.136
C-C: CSC1[CH]CC1 + [CH]1CC1; 4.326
C-H: CSC1[CH]CC1C1CC1 + [H]; 4.340
C-H: CSC1C[CH]C1C1CC1 + [H]; 4.374
C-H: CSC1CCC1[C]1CC1 + [H]; 4.587
C-H: CSC1CCC1C1[CH]C1 + [H]; 4.715

**CSC1CCC1Cc1ccccc1**

C-S: [CH3] + [S]C1CCC1Cc1ccccc1; 3.156
C-S: C[S] + [CH]1CCC1Cc1ccccc1; 3.273
C-C: CSC1[CH]CC1 + [CH2]c1ccccc1; 3.422
C-H: CSC1CCC1[CH]c1ccccc1 + [H]; 3.836
C-H: CS[C]1CCC1Cc1ccccc1 + [H]; 4.020
C-H: [CH2]SC1CCC1Cc1ccccc1 + [H]; 4.058
C-H: CSC1CC[C]1Cc1ccccc1 + [H]; 4.223
C-H: CSC1[CH]CC1Cc1ccccc1 + [H]; 4.358
C-H: CSC1C[CH]C1Cc1ccccc1 + [H]; 4.382
C-C: [CH2]C1CCC1SC + [c]1ccccc1; 4.429
C-H: CSC1CCC1Cc1[c]cccc1 + [H]; 4.861
C-H: CSC1CCC1Cc1c[c]ccc1 + [H]; 4.877
C-H: CSC1CCC1Cc1cc[c]cc1 + [H]; 4.894

**C[Si](C)(C)C1CCC1CCO**

C-C: [CH2]C1CCC1[Si](C)(C)C + [CH2]O; 3.724
C-C: C[Si](C)(C)C1[CH]CC1 + [CH2]CO; 3.865
C-Si: C[Si](C)C + OCCC1[CH]CC1; 3.941
C-Si: [CH3] + C[Si](C)C1CCC1CCO; 4.020
C-O: [CH2]CC1CCC1[Si](C)(C)C + [OH]; 4.101
C-H: C[Si](C)(C)C1CCC1C[CH]O + [H]; 4.134
C-H: C[Si](C)(C)[C]1CCC1CCO + [H]; 4.164
C-H: C[Si](C)(C)C1CC[C]1CCO + [H]; 4.206
C-H: C[Si](C)(C)C1[CH]CC1CCO + [H]; 4.236
C-H: C[Si](C)(C)C1CCC1[CH]CO + [H]; 4.263
C-H: C[Si](C)(C)C1C[CH]C1CCO + [H]; 4.319
C-H: [CH2][Si](C)(C)C1CCC1CCO + [H]; 4.369
O-H: C[Si](C)(C)C1CCC1CC[O] + [H]; 4.553